Conformers of N#CC[C@@](N)(O)CF, computed (gas phase, atoms numbered as in the SMILES, hydrogens last, ±0.4 kJ/mol)

conformer,shape,energy above the lowest (kJ/mol)
1,C2-C3-C4-N5 -59°; C3-C4-N5-H11 172°; C3-C4-O6-H13 72°; C3-C4-C7-F8 -67°,0.0
2,C2-C3-C4-N5 59°; C3-C4-N5-H11 171°; C3-C4-O6-H13 78°; C3-C4-C7-F8 -67°,1.6
3,C2-C3-C4-N5 65°; C3-C4-N5-H11 70°; C3-C4-O6-H13 173°; C3-C4-C7-F8 -174°,1.9
4,C2-C3-C4-N5 -63°; C3-C4-N5-H11 -177°; C3-C4-O6-H13 -71°; C3-C4-C7-F8 61°,3.9
5,C2-C3-C4-N5 60°; C3-C4-N5-H11 -174°; C3-C4-O6-H13 -78°; C3-C4-C7-F8 -54°,5.1